**Bonds broken and formed, computed (isolated molecules, 298.15 K, bond dissociation enthalpies in kcal/mol, ±0.6 kcal/mol)**

Cc1ccc(C2CCC2)cc1 ((4-methylphenyl)cyclobutane) + N (ammonia) → NC1CCC1 (aminocyclobutane) + Cc1ccccc1 (toluene); broken C-C in Cc1ccc(C2CCC2)cc1 ((4-methylphenyl)cyclobutane) 103.9, N-H in N (ammonia) 107.2; formed C-N in NC1CCC1 (aminocyclobutane) 88.5, C-H in Cc1ccccc1 (toluene) 112.9; ΔH 211.1 - 201.4 = 9.7 kcal/mol

CC(C)(C)c1ccc2c(C#N)c[nH]c2c1 + C (methane) → CC(C)(C)C (neopentane) + N#Cc1c[nH]c2ccccc12; broken C-C in CC(C)(C)c1ccc2c(C#N)c[nH]c2c1 99.0, C-H in C (methane) 104.7; formed C-C in CC(C)(C)C (neopentane) 87.6, C-H in N#Cc1c[nH]c2ccccc12 113.2; ΔH 203.7 - 200.8 = 2.9 kcal/mol

O=S(=O)(c1ccccn1)c1nnc2cccnc2n1 + N (ammonia) → NS(=O)(=O)c1ccccn1 + c1cnc2ncnnc2c1; broken S-C in O=S(=O)(c1ccccn1)c1nnc2cccnc2n1 72.4, N-H in N (ammonia) 107.2; formed S-N in NS(=O)(=O)c1ccccn1 78.7, C-H in c1cnc2ncnnc2c1 110.1; ΔH 179.6 - 188.8 = -9.2 kcal/mol